Reaction enthalpies from bond strengths (computed, gas phase, 298.15 K, bond dissociation enthalpies in kJ/mol, machine-learned potential, ±2 kJ/mol)

CN(C)CNc1cccc(-c2ccccc2)c1 + S (hydrogen sulfide) -> Sc1cccc(-c2ccccc2)c1 + CN(C)CN
Broken: C-N in CN(C)CNc1cccc(-c2ccccc2)c1 423, S-H in S (hydrogen sulfide) 380
Formed: C-S in Sc1cccc(-c2ccccc2)c1 367, N-H in CN(C)CN 421
ΔH = 803 - 788 = 15 kJ/mol

CC(=O)Oc1ccc(C)o1 + Br (hydrogen bromide) -> CBr (bromomethane) + Cc1ccc(OC=O)o1
Broken: C-C in CC(=O)Oc1ccc(C)o1 398, Br-H in Br (hydrogen bromide) 365
Formed: C-Br in CBr (bromomethane) 294, C-H in Cc1ccc(OC=O)o1 417
ΔH = 763 - 711 = 52 kJ/mol